# Calculated proton affinities of NCC(=O)Cl (gas phase, 298.15 K, machine-learned potential, ±1.7 kJ/mol)

| ion formed | atom | proton affinity (kJ/mol) |
| --- | --- | --- |
| [NH3+]CC(=O)Cl | N | 853.6 |